Computed positions (Å) and forces (kcal/mol/Å, ±0.2), distorted molecules. Atoms in the order of the SMILES, hydrogens last

CS(=O)(=O)C(=O)CCC(=O)c1ccc(F)cc1

Energy above the relaxed shape: 9.0 kcal/mol

atom,x (Å),y (Å),z (Å),Fx (kcal/mol/Å),Fy (kcal/mol/Å),Fz (kcal/mol/Å)
C1,1.635,4.537,0.151,-21.0,-10.2,17.2
S2,1.044,3.702,-1.262,77.4,-14.1,-26.3
O3,-0.293,4.044,-1.544,-33.0,12.6,-8.7
O4,2.104,3.796,-2.283,-38.7,-1.6,26.8
C5,1.089,1.947,-0.742,4.5,-1.8,15.2
O6,1.607,1.648,0.308,-5.9,3.2,-13.3
C7,0.507,1.025,-1.757,35.7,-36.2,-24.8
C8,0.374,-0.432,-1.226,13.4,26.8,-16.4
C9,-0.671,-0.463,-0.180,-27.0,8.9,35.5
O10,-1.326,0.524,0.138,13.0,-8.5,-12.9
C11,-0.928,-1.733,0.536,31.8,-38.9,-13.6
C12,-0.194,-2.926,0.248,-4.3,11.6,-19.7
C13,-0.484,-4.130,0.886,28.0,16.7,-19.7
C14,-1.436,-4.109,1.849,-16.3,-40.1,35.3
F15,-1.673,-5.264,2.547,2.9,14.5,-12.5
C16,-2.149,-3.010,2.203,-1.9,36.7,-7.4
C17,-1.867,-1.804,1.531,-30.7,-4.0,23.5
H18,1.670,5.575,-0.087,-2.4,16.6,-3.9
H19,0.980,4.316,0.992,-5.3,6.1,-3.2
H20,2.590,4.178,0.426,24.1,-8.7,-2.1
H21,1.212,1.020,-2.651,-16.7,3.7,24.0
H22,-0.419,1.414,-2.115,-16.3,6.8,-3.0
H23,1.340,-0.765,-0.812,-9.7,0.8,-3.8
H24,0.068,-1.126,-2.021,5.8,5.6,1.0
H25,0.554,-2.926,-0.564,-9.5,0.2,15.3
H26,0.088,-5.021,0.702,-0.2,-3.7,-3.2
H27,-2.884,-3.054,2.986,-2.2,-0.9,2.1
H28,-2.441,-0.918,1.786,4.2,-2.3,-1.6

NCC(=C=O)CCl

Energy above the relaxed shape: 16.1 kcal/mol

atom,x (Å),y (Å),z (Å),Fx (kcal/mol/Å),Fy (kcal/mol/Å),Fz (kcal/mol/Å)
N1,1.103,-0.599,1.276,33.2,48.7,18.5
C2,-0.261,0.007,1.045,34.9,-99.4,-47.7
C3,-0.309,0.436,-0.423,15.1,-62.3,31.8
C4,-0.510,1.668,-0.643,-35.7,119.9,-35.1
O5,-0.795,2.805,-0.883,19.5,-53.1,14.7
C6,-0.075,-0.546,-1.565,-30.4,3.1,81.1
Cl7,-1.526,-1.567,-1.706,-3.8,-9.9,-4.2
H8,1.872,0.170,1.412,-47.2,-41.6,-7.5
H9,1.133,-1.174,2.129,-5.0,12.1,-12.7
H10,-0.599,0.695,1.723,-12.2,48.7,34.3
H11,-0.904,-0.905,1.176,2.4,20.9,-7.6
H12,-0.008,0.005,-2.417,14.4,23.6,-59.1
H13,0.747,-1.160,-1.283,14.9,-10.8,-6.4

COc1ccc([C@@H]2C[C@@H]2/C=C/B(O)O)cc1

Energy above the relaxed shape: 42.7 kcal/mol

atom,x (Å),y (Å),z (Å),Fx (kcal/mol/Å),Fy (kcal/mol/Å),Fz (kcal/mol/Å)
C1,2.683,1.972,-3.296,70.6,42.2,33.1
O2,2.233,0.691,-3.325,-14.4,-35.5,10.2
C3,1.901,0.129,-2.124,-24.1,9.4,16.4
C4,1.873,0.828,-0.885,8.4,-44.0,-58.2
C5,1.444,0.143,0.222,2.4,60.2,2.9
C6,0.961,-1.107,0.136,-41.7,-68.9,77.8
C7,0.415,-1.756,1.501,105.4,-13.1,-88.9
C8,-0.703,-2.720,1.385,22.5,-26.4,74.5
C9,-0.829,-1.420,2.090,-40.2,47.6,99.3
C10,-1.659,-0.350,1.494,-5.0,11.2,3.7
C11,-2.383,0.576,2.153,45.0,-55.5,93.1
B12,-3.183,1.651,1.576,-45.8,51.7,-43.9
O13,-4.076,2.367,2.337,17.3,-11.6,6.3
O14,-3.139,1.992,0.231,13.7,-22.6,-9.4
C15,0.972,-1.868,-1.018,31.8,113.9,-18.6
C16,1.383,-1.161,-2.168,12.2,-58.7,-38.7
H17,1.970,2.746,-3.006,-5.8,-6.4,2.6
H18,3.069,2.195,-4.264,-1.5,4.1,-19.5
H19,3.647,2.094,-2.618,-43.3,-6.2,-20.6
H20,2.187,1.817,-0.883,10.9,36.6,9.3
H21,1.366,0.778,1.094,-1.3,-12.9,11.5
H22,1.331,-2.067,2.049,-27.6,6.6,5.6
H23,-0.708,-3.599,2.054,-1.1,11.3,-18.7
H24,-1.279,-2.712,0.554,-30.5,-12.2,-60.7
H25,-0.802,-1.413,3.267,-9.2,-0.8,-55.7
H26,-1.649,-0.281,0.404,2.1,-7.2,1.3
H27,-2.340,0.541,3.338,-3.0,-2.5,-56.4
H28,-4.488,3.051,1.824,-6.2,7.4,-7.1
H29,-2.607,1.353,-0.300,-14.6,23.7,17.4
H30,0.663,-2.823,-1.028,-24.9,-71.2,-4.6
H31,1.420,-1.752,-3.159,-2.1,29.8,35.8

NCCN

Energy above the relaxed shape: 72.6 kcal/mol

atom,x (Å),y (Å),z (Å),Fx (kcal/mol/Å),Fy (kcal/mol/Å),Fz (kcal/mol/Å)
N1,1.491,-0.154,0.351,-6.2,49.9,48.0
C2,-0.021,-0.201,0.796,195.6,88.3,147.3
C3,-0.758,-0.211,-0.299,-204.7,-43.8,43.7
N4,-0.761,0.836,-1.028,61.7,232.5,-178.6
H5,2.168,-0.032,1.166,-36.2,-5.2,-32.1
H6,1.708,-1.006,-0.057,12.3,-47.0,-19.9
H7,-0.053,0.785,1.379,-12.7,-23.9,-22.1
H8,-0.004,-0.897,1.557,-27.3,-49.7,23.0
H9,-0.757,-0.990,-0.818,31.4,-172.7,-94.3
H10,-1.856,-0.342,-0.004,15.6,3.9,14.0
H11,0.230,1.098,-1.364,-44.0,-10.7,22.2
H12,-1.311,0.933,-1.933,14.3,-21.6,48.8

CC#C/C=C/[C@@H](Br)C=O

Energy above the relaxed shape: 58.2 kcal/mol

atom,x (Å),y (Å),z (Å),Fx (kcal/mol/Å),Fy (kcal/mol/Å),Fz (kcal/mol/Å)
C1,0.422,-2.397,3.114,0.0,-0.7,-0.3
C2,0.326,-1.727,1.823,-0.2,0.5,-0.2
C3,0.243,-1.164,0.756,-0.5,-0.2,0.2
C4,0.167,-0.531,-0.514,0.2,0.0,-0.8
C5,-0.403,0.666,-0.715,0.6,1.4,3.3
C6,-0.434,1.308,-2.049,17.9,15.1,-11.8
Br7,-2.300,1.538,-2.633,0.0,1.1,-0.2
C8,0.132,2.709,-2.031,129.7,42.3,-102.4
O9,1.318,3.159,-2.945,-162.8,-62.4,124.9
H10,0.065,-3.423,3.040,0.1,0.4,0.1
H11,-0.175,-1.879,3.863,0.0,0.1,-0.1
H12,1.455,-2.421,3.456,0.0,0.1,0.0
H13,0.599,-1.061,-1.355,0.3,0.1,-0.1
H14,-0.850,1.207,0.110,0.0,-0.1,-0.1
H15,0.059,0.719,-2.815,-0.8,-0.8,0.2
H16,-0.351,3.397,-1.316,15.4,2.9,-12.8

O=C(O)CNC(=O)CN[N+](=O)[O-]

Energy above the relaxed shape: 92.7 kcal/mol

atom,x (Å),y (Å),z (Å),Fx (kcal/mol/Å),Fy (kcal/mol/Å),Fz (kcal/mol/Å)
O1,-1.358,-2.990,0.329,-17.5,-17.3,1.0
C2,-0.151,-3.055,0.250,-136.0,299.6,56.0
O3,0.505,-3.990,0.037,240.2,-94.8,-42.6
C4,0.649,-1.675,0.412,3.8,-75.7,-84.3
N5,-0.169,-0.576,0.391,-153.4,27.4,27.8
C6,0.288,0.668,0.509,27.6,-17.6,-62.8
O7,1.499,0.852,0.351,-10.2,19.3,23.0
C8,-0.721,1.806,0.468,6.7,-35.7,133.7
N9,-0.208,2.926,-0.091,75.3,100.2,-87.1
N10,0.089,2.729,-1.634,-209.0,-158.3,145.7
O11,-0.689,1.888,-2.087,23.0,-2.7,-17.8
O12,0.721,3.487,-2.108,150.7,153.8,-107.5
H13,-0.013,-4.684,0.052,-89.6,-143.6,-4.7
H14,1.217,-1.613,-0.557,9.9,-7.7,27.2
H15,1.252,-1.762,1.254,31.7,1.5,30.4
H16,-1.285,-0.687,0.353,82.3,-4.6,6.0
H17,-1.733,1.634,0.091,8.5,-10.1,4.4
H18,-0.780,1.992,1.757,-6.9,-0.4,-81.6
H19,0.743,3.385,0.038,-37.1,-33.2,33.1

C[C@@H](C[S@@](C)=O)OC(=O)Cc1ccc(F)cc1

Energy above the relaxed shape: 6.6 kcal/mol

atom,x (Å),y (Å),z (Å),Fx (kcal/mol/Å),Fy (kcal/mol/Å),Fz (kcal/mol/Å)
C1,1.084,2.665,-2.329,-0.3,0.5,0.1
C2,1.167,1.675,-1.187,0.0,-0.1,-0.6
C3,1.461,2.338,0.144,-0.2,0.1,0.7
S4,2.491,1.355,1.267,0.5,-0.3,-0.5
C5,1.491,-0.133,1.335,-0.1,0.3,0.1
O6,3.705,0.998,0.490,-0.5,0.2,0.4
O7,-0.115,1.020,-1.026,0.4,0.0,-0.2
C8,-0.339,-0.057,-1.798,-0.5,0.2,0.3
O9,0.444,-0.489,-2.604,-0.1,-0.1,0.3
C10,-1.681,-0.672,-1.474,-1.2,2.7,-0.2
C11,-1.648,-1.299,-0.102,21.5,-28.1,-14.1
C12,-2.278,-0.692,0.981,4.3,-6.1,-1.5
C13,-2.204,-1.245,2.255,0.1,-0.7,1.3
C14,-1.483,-2.413,2.425,-0.1,2.2,-6.4
F15,-1.406,-2.954,3.651,0.6,-0.3,-1.2
C16,-0.842,-3.044,1.374,9.0,-0.9,-38.5
C17,-0.892,-2.516,0.042,-72.8,68.8,124.4
H18,0.820,2.151,-3.251,0.0,0.0,0.0
H19,2.050,3.146,-2.467,0.0,-0.1,0.0
H20,0.337,3.431,-2.118,0.2,-0.3,0.0
H21,1.920,0.918,-1.408,-0.1,0.1,0.1
H22,0.541,2.611,0.663,0.2,0.0,-0.2
H23,2.058,3.239,-0.003,0.0,0.0,0.0
H24,1.483,-0.595,0.350,0.0,-0.1,0.1
H25,0.480,0.099,1.667,0.2,-0.2,0.0
H26,1.982,-0.794,2.046,0.0,0.0,0.0
H27,-1.890,-1.415,-2.239,-0.1,0.2,-0.1
H28,-2.443,0.104,-1.511,-0.6,1.0,-0.8
H29,-2.833,0.224,0.830,0.5,-0.4,-0.9
H30,-2.695,-0.789,3.102,0.1,0.0,0.0
H31,-0.291,-3.956,1.551,-0.3,-0.7,3.6
H32,-0.431,-2.954,-0.726,39.5,-37.9,-65.9

Cc1ccc(NC(=S)NF)cc1

Energy above the relaxed shape: 84.1 kcal/mol

atom,x (Å),y (Å),z (Å),Fx (kcal/mol/Å),Fy (kcal/mol/Å),Fz (kcal/mol/Å)
C1,-0.965,2.503,2.349,-47.9,162.5,122.9
C2,-0.537,1.642,1.419,48.1,-153.5,-33.1
C3,-0.372,0.279,1.739,23.7,-69.4,122.3
C4,0.080,-0.793,0.945,-42.0,145.8,-68.0
C5,0.165,-0.385,-0.401,47.8,14.1,-47.3
N6,0.700,-1.225,-1.461,-7.5,-9.0,-10.4
C7,0.543,-2.693,-1.556,-14.6,123.3,4.0
S8,-0.334,-3.784,-0.629,26.7,24.3,-16.7
N9,1.211,-3.055,-2.680,17.0,-25.5,-26.8
F10,1.290,-2.102,-3.781,-7.2,-14.6,27.1
C11,0.116,0.990,-0.802,-26.6,-14.6,-17.2
C12,-0.213,1.944,0.164,-40.4,74.3,-105.4
H13,-0.355,3.487,2.381,-24.5,-28.9,-11.4
H14,-0.911,2.246,3.403,6.1,-20.6,-0.8
H15,-2.037,2.798,2.277,13.7,0.1,-9.2
H16,-0.394,-0.081,2.990,-7.1,33.3,-84.3
H17,0.330,-1.740,1.075,15.4,-90.8,41.9
H18,1.085,-0.558,-2.318,-29.3,-73.8,63.5
H19,0.738,-3.851,-3.052,-0.4,-15.4,-18.8
H20,0.069,1.280,-1.927,9.9,-14.2,49.6
H21,-0.641,2.992,-0.226,39.0,-47.4,18.1